## Conformers of CP(C)[C@@H]1CS[C@@H](CN)N[C@@]1(O)[C@H](O)NO, computed (gas phase, atoms numbered as in the SMILES, hydrogens last, ±0.4 kJ/mol)

conformer: shape | relative energy (kJ/mol)
1: C1-P2-C4-C5 -69°; S6-C7-C8-N9 -170°; C7-C8-N9-H29 -60°; N10-C11-O12-H32 68°; N10-C11-C13-O14 62°; P2 on C4 equatorial; C8 on C7 equatorial; O12 on C11 axial; C13 on C11 equatorial | 0.00
2: C1-P2-C4-C5 -73°; S6-C7-C8-N9 -172°; C7-C8-N9-H29 67°; N10-C11-O12-H32 65°; N10-C11-C13-O14 -149°; P2 on C4 equatorial; C8 on C7 equatorial; O12 on C11 axial; C13 on C11 equatorial; hydrogen bond N10-H···O16 2.18 Å | 15.65
3: C1-P2-C4-C5 -71°; S6-C7-C8-N9 -173°; C7-C8-N9-H29 60°; N10-C11-O12-H32 70°; N10-C11-C13-O14 82°; P2 on C4 equatorial; C8 on C7 equatorial; O12 on C11 axial; C13 on C11 equatorial; hydrogen bond O12-H···O16 1.99 Å; hydrogen bond O16-H···N10 2.15 Å | 25.94
4: C1-P2-C4-C5 30°; S6-C7-C8-N9 -179°; C7-C8-N9-H29 60°; N10-C11-O12-H32 -21°; N10-C11-C13-O14 65°; hydrogen bond O14-H···N9 1.91 Å | 29.84
5: C1-P2-C4-C5 -68°; S6-C7-C8-N9 -177°; C7-C8-N9-H29 64°; N10-C11-O12-H32 125°; N10-C11-C13-O14 -35°; hydrogen bond O14-H···N9 1.89 Å | 35.30